Electron affinities of radicals, computed (gas phase, 298.15 K, machine-learned potential, ±0.6 kcal/mol)

radical: anion | electron affinity (kcal/mol)
C#C[C]1C(=O)NC1c1ccc(C(F)(F)F)cc1: C#C[C-]1C(=O)NC1c1ccc(C(F)(F)F)cc1 | 56.4
[C]#CC1C(=O)NC1c1ccc(C(F)(F)F)cc1: [C-]#CC1C(=O)NC1c1ccc(C(F)(F)F)cc1 | 81.1
C#CC1C(=O)[N]C1c1ccc(C(F)(F)F)cc1: C#CC1C(=O)[N-]C1c1ccc(C(F)(F)F)cc1 | 81.8